Conformers, calculated (isolated molecules, atoms numbered as in the SMILES, hydrogens last, ±0.4 kJ/mol):

CN[C@@H]1S[C@]1(C#N)C(N)=O

conformer: shape | energy above the lowest (kJ/mol)
1: C1-N2-C3-S4 -79°; S4-C5-C8-N9 128°; C5-C8-N9-H16 -180°; hydrogen bond N2-H···O10 1.99 Å | 0.00
2: C1-N2-C3-S4 -80°; S4-C5-C8-N9 -16°; C5-C8-N9-H16 173° | 10.90
3: C1-N2-C3-S4 163°; S4-C5-C8-N9 145°; C5-C8-N9-H16 -5°; hydrogen bond N2-H···O10 2.14 Å | 12.17

CN[C@@H]1S[C@H]1C(C)=O

1: C1-N2-C3-S4 -78°; S4-C5-C6-C7 -93° | 0.00
2: C1-N2-C3-S4 -84°; S4-C5-C6-C7 -97° | 15.53
3: C1-N2-C3-S4 167°; S4-C5-C6-C7 -100° | 17.61
4: C1-N2-C3-S4 158°; S4-C5-C6-C7 -111° | 17.73

CN[C@@H]1S[C@@H]1/C=C(/C)N(C(C)=O)[C@H](O)OC

1: C1-N2-C3-S4 -75°; S4-C5-C6-C7 154°; C6-C7-N9-C10 74°; C7-N9-C10-C11 6°; C7-N9-C13-O14 -145°; hydrogen bond O14-H···O12 1.82 Å | 0.00
2: C1-N2-C3-S4 -75°; S4-C5-C6-C7 150°; C6-C7-N9-C10 80°; C7-N9-C10-C11 2°; C7-N9-C13-O14 61° | 10.69
3: C1-N2-C3-S4 -77°; S4-C5-C6-C7 55°; C6-C7-N9-C10 -112°; C7-N9-C10-C11 11°; C7-N9-C13-O14 -152°; hydrogen bond O14-H···O12 1.78 Å | 13.34
4: C1-N2-C3-S4 167°; S4-C5-C6-C7 134°; C6-C7-N9-C10 94°; C7-N9-C10-C11 1°; C7-N9-C13-O14 -138°; hydrogen bond O14-H···O12 1.83 Å | 16.01
5: C1-N2-C3-S4 -79°; S4-C5-C6-C7 12°; C6-C7-N9-C10 -89°; C7-N9-C10-C11 179°; C7-N9-C13-O14 23°; hydrogen bond N2-H···O12 2.11 Å | 19.75

CN[C@@H]1S[C@@H]1/C=C(\C)N(C(C)=O)[C@@H](O)OC

1: C1-N2-C3-S4 -83°; S4-C5-C6-C7 126°; C6-C7-N9-C10 71°; C7-N9-C10-C11 1°; C7-N9-C13-O14 140°; hydrogen bond O14-H···O12 1.81 Å | 0.00
2: C1-N2-C3-S4 155°; S4-C5-C6-C7 126°; C6-C7-N9-C10 84°; C7-N9-C10-C11 -5°; C7-N9-C13-O14 145°; hydrogen bond O14-H···O12 1.81 Å | 2.54
3: C1-N2-C3-S4 156°; S4-C5-C6-C7 122°; C6-C7-N9-C10 -106°; C7-N9-C10-C11 -4°; C7-N9-C13-O14 144°; hydrogen bond O14-H···O12 1.81 Å | 3.69
4: C1-N2-C3-S4 156°; S4-C5-C6-C7 126°; C6-C7-N9-C10 111°; C7-N9-C10-C11 -13°; C7-N9-C13-O14 154°; hydrogen bond O14-H···O12 1.78 Å | 4.13
5: C1-N2-C3-S4 -80°; S4-C5-C6-C7 123°; C6-C7-N9-C10 -94°; C7-N9-C10-C11 3°; C7-N9-C13-O14 -63° | 8.75

CN[C@@H]1S[C@H]1/C=C(/C)N(C(C)=O)[C@@H](O)OC

1: C1-N2-C3-S4 -76°; S4-C5-C6-C7 -149°; C6-C7-N9-C10 -71°; C7-N9-C10-C11 -8°; C7-N9-C13-O14 147°; hydrogen bond O14-H···O12 1.82 Å | 0.00
2: C1-N2-C3-S4 43°; S4-C5-C6-C7 -127°; C6-C7-N9-C10 82°; C7-N9-C10-C11 -2°; C7-N9-C13-O14 140°; hydrogen bond O14-H···O12 1.82 Å | 6.34
3: C1-N2-C3-S4 -82°; S4-C5-C6-C7 113°; C6-C7-N9-C10 70°; C7-N9-C10-C11 0°; C7-N9-C13-O14 137°; hydrogen bond O14-H···O12 1.81 Å | 9.11
4: C1-N2-C3-S4 162°; S4-C5-C6-C7 -131°; C6-C7-N9-C10 81°; C7-N9-C10-C11 -2°; C7-N9-C13-O14 141°; hydrogen bond O14-H···O12 1.82 Å | 19.09
5: C1-N2-C3-S4 61°; S4-C5-C6-C7 -149°; C6-C7-N9-C10 -72°; C7-N9-C10-C11 -9°; C7-N9-C13-O14 147°; hydrogen bond O14-H···O12 1.83 Å | 20.66

CN[C@@H]1S[C@@H]1NOCCC[C@@H]1CCOCC[C@@H]1OC(F)(F)F

1: C1-N2-C3-S4 -82°; S4-C5-N6-O7 -44°; C5-N6-O7-C8 115°; N6-O7-C8-C9 -162°; O7-C8-C9-C10 -56°; hydrogen bond N2-H···O7 2.05 Å | 0.00
2: C1-N2-C3-S4 -74°; S4-C5-N6-O7 174°; C5-N6-O7-C8 110°; N6-O7-C8-C9 -175°; O7-C8-C9-C10 65° | 6.16
3: C1-N2-C3-S4 -79°; S4-C5-N6-O7 -40°; C5-N6-O7-C8 -133°; N6-O7-C8-C9 -180°; O7-C8-C9-C10 60°; hydrogen bond N2-H···O7 2.09 Å | 10.43
4: C1-N2-C3-S4 -73°; S4-C5-N6-O7 -162°; C5-N6-O7-C8 -63°; N6-O7-C8-C9 97°; O7-C8-C9-C10 37° | 21.37
5: C1-N2-C3-S4 155°; S4-C5-N6-O7 73°; C5-N6-O7-C8 138°; N6-O7-C8-C9 -174°; O7-C8-C9-C10 68° | 24.27